# Electron affinities of radicals (computed, gas phase, 298.15 K, machine-learned potential, ±0.02 eV)

| radical | anion | electron affinity (eV) |
| --- | --- | --- |
| CSCC(=N)OCCC[O] | CSCC(=N)OCCC[O-] | 2.021 |
| CS(=O)[CH]OC(=N)Cc1ccc(C#N)cc1 | CS(=O)[CH-]OC(=N)Cc1ccc(C#N)cc1 | 2.157 |
| C[Si](C)(C)CC(=N)O[CH]C=O | C[Si](C)(C)CC(=N)O[CH-]C=O | 2.171 |
| CS(=O)[CH]OC(=N)CB(O)O | CS(=O)[CH-]OC(=N)CB(O)O | 2.220 |
| [CH2]S(=O)COC(=N)Cc1ccc(C#N)cc1 | [CH2-]S(=O)COC(=N)Cc1ccc(C#N)cc1 | 2.349 |
| COc1ccc(COC(=N)CC[O])cc1 | COc1ccc(COC(=N)CC[O-])cc1 | 2.455 |
| CS(=O)(=O)[CH]OC(=N)CCl | CS(=O)(=O)[CH-]OC(=N)CCl | 2.460 |
| CS(=O)[CH]OC(=N)C[N+](=O)[O-] | CS(=O)[CH-]OC(=N)C[N+](=O)[O-] | 2.464 |
| [CH2]S(=O)COC(=N)CB(O)O | [CH2-]S(=O)COC(=N)CB(O)O | 2.466 |
| [CH2]S(=O)COC(=N)C[N+](=O)[O-] | [CH2-]S(=O)COC(=N)C[N+](=O)[O-] | 2.505 |
| [CH2]S(=O)(=O)COC(=N)CCl | [CH2-]S(=O)(=O)COC(=N)CCl | 2.506 |
| [CH2]S(=O)(=O)CC(=N)OCN | [CH2-]S(=O)(=O)CC(=N)OCN | 2.629 |
| CS(=O)(=O)[CH]C(=N)OCN | CS(=O)(=O)[CH-]C(=N)OCN | 2.768 |
| CS(=O)COC(=N)CB([O])O | CS(=O)COC(=N)CB([O-])O | 3.230 |